# Deprotonation enthalpies (calculated, isolated molecules, 298.15 K, machine-learned potential, ±3 kJ/mol)

## CP(C)c1nccnc1CCCc1c[nH]nn1

ion formed,atom,deprotonation enthalpy (kJ/mol)
CP(C)c1nccnc1CCCc1c[n-]nn1,N,1413

## c1cc2c3c(ncc2[nH]1)CCCC3

ion formed,atom,deprotonation enthalpy (kJ/mol)
c1cc2c3c(ncc2[n-]1)CCCC3,N,1438